Proton affinities (calculated, isolated molecules, 298.15 K, ±1.9 kJ/mol)

CC1CC=CC(=O)C1:

{"ion_formed": "CC1CC=CC(=[OH+])C1", "atom": "O", "proton_affinity_kj_per_mol": 865.2}

COC1CC=CC(=O)C1:

{"ion_formed": "COC1CC=CC(=[OH+])C1", "atom": "O", "proton_affinity_kj_per_mol": 865.8}
{"ion_formed": "C[OH+]C1CC=CC(=O)C1", "atom": "O", "proton_affinity_kj_per_mol": 801.3}

NC1CC=CC(=O)C1:

{"ion_formed": "[NH3+]C1CC=CC(=O)C1", "atom": "N", "proton_affinity_kj_per_mol": 897.6}
{"ion_formed": "NC1CC=CC(=[OH+])C1", "atom": "O", "proton_affinity_kj_per_mol": 868.3}

NCC1CC=CC(=O)C1:

{"ion_formed": "[NH3+]CC1CC=CC(=O)C1", "atom": "N", "proton_affinity_kj_per_mol": 922.9}
{"ion_formed": "NCC1CC=CC(=[OH+])C1", "atom": "O", "proton_affinity_kj_per_mol": 879.0}

O=C1C=CCC(CF)C1:

{"ion_formed": "[OH+]=C1C=CCC(CF)C1", "atom": "O", "proton_affinity_kj_per_mol": 857.4}

O=C1C=CCC(F)C1:

{"ion_formed": "[OH+]=C1C=CCC(F)C1", "atom": "O", "proton_affinity_kj_per_mol": 842.3}

O=C1C=CCC(O)C1:

{"ion_formed": "OC1CC=CC(=[OH+])C1", "atom": "O", "proton_affinity_kj_per_mol": 859.9}
{"ion_formed": "O=C1C=CCC([OH2+])C1", "atom": "O", "proton_affinity_kj_per_mol": 772.4}

O=C1C=CCC(S)C1:

{"ion_formed": "[OH+]=C1C=CCC(S)C1", "atom": "O", "proton_affinity_kj_per_mol": 848.1}
{"ion_formed": "O=C1C=CCC([SH2+])C1", "atom": "S", "proton_affinity_kj_per_mol": 784.2}

N#Cn1ccc(=O)cc1:

{"ion_formed": "[NH+]#Cn1ccc(=O)cc1", "atom": "N", "proton_affinity_kj_per_mol": 764.2}